Computed heats of reaction (isolated molecules, 298.15 K, machine-learned potential, ±3 kJ/mol)

reaction: type | ΔH (kJ/mol)
CC(C)(Cl)CNS(C)(=O)=O + hydrogen chloride, Cl → CC(C)CNS(C)(=O)=O + chlorine, ClCl: reverse of the chlorination of a saturated carbon | 143
ethane, CC + CCCNS(C)(=O)=O → CC(C)CNS(C)(=O)=O + methane, C: reverse of the exchange of groups with methane | -19
CC(C)CNS(=O)(=O)CCl + hydrogen chloride, Cl → CC(C)CNS(C)(=O)=O + chlorine, ClCl: reverse of the chlorination of a saturated carbon | 100
acetaldehyde, CC=O + Cc1nc2ccc(C(C)C)cc2[nH]1 → CC(=O)c1nc2ccc(C(C)C)cc2[nH]1 + methane, C: reverse of the exchange of groups with methane | -47
CC(=O)c1nc2ccc(C(C)C)c([N+](=O)[O-])c2[nH]1 + water, O → CC(=O)c1nc2ccc(C(C)C)cc2[nH]1 + nitric acid, O[N+](=O)[O-]: reverse of the nitration of the aromatic ring with nitric acid | 116
CC(=O)c1nc2ccc(C(C)CCl)cc2[nH]1 + hydrogen chloride, Cl → CC(=O)c1nc2ccc(C(C)C)cc2[nH]1 + chlorine, ClCl: reverse of the chlorination of a saturated carbon | 120
CC(=NO)c1nc2ccc(C(C)C)cc2[nH]1 + water, O → CC(=O)c1nc2ccc(C(C)C)cc2[nH]1 + hydroxylamine, NO: reverse of the oxime formation | 48
COC(C)(O)c1nc2ccc(C(C)C)cc2[nH]1 → CC(=O)c1nc2ccc(C(C)C)cc2[nH]1 + methanol, CO: reverse of the addition of methanol to the carbonyl group | 30
CC(=O)c1nc2c(Cl)cc(C(C)C)cc2[nH]1 + hydrogen chloride, Cl → CC(=O)c1nc2ccc(C(C)C)cc2[nH]1 + chlorine, ClCl: reverse of the chlorination of the aromatic ring | 119
CC(C)c1ccc2nc(C(C)(O)C#N)[nH]c2c1 → CC(=O)c1nc2ccc(C(C)C)cc2[nH]1 + hydrogen cyanide, C#N: reverse of the addition of hydrogen cyanide to the carbonyl group | 26
CC(=O)c1nc2c([N+](=O)[O-])cc(C(C)C)cc2[nH]1 + water, O → CC(=O)c1nc2ccc(C(C)C)cc2[nH]1 + nitric acid, O[N+](=O)[O-]: reverse of the nitration of the aromatic ring with nitric acid | 109
methanol, CO + Nc1csc(C(=O)O)n1 → COC(=O)c1nc(N)cs1 + water, O: reverse of the hydrolysis of the C(=O)-O bond | -15
Nc1csc(C(=O)OCCl)n1 + hydrogen chloride, Cl → COC(=O)c1nc(N)cs1 + chlorine, ClCl: reverse of the chlorination of a saturated carbon | 116
methyl formate, COC=O + Cc1nc(N)cs1 → COC(=O)c1nc(N)cs1 + methane, C: reverse of the exchange of groups with methane | -21
COC(=O)c1nc(N)c([N+](=O)[O-])s1 + water, O → COC(=O)c1nc(N)cs1 + nitric acid, O[N+](=O)[O-]: reverse of the nitration of the aromatic ring with nitric acid | 125
COC(=O)c1nc(N)c(Cl)s1 + hydrogen chloride, Cl → COC(=O)c1nc(N)cs1 + chlorine, ClCl: reverse of the chlorination of the aromatic ring | 107
CC(=O)NCC(=O)C1CC=CCC1CCO → CC(=O)NCC(=O)C=CCCO + 1,3-butadiene, C=CC=C: reverse of the Diels-Alder reaction with 1,3-butadiene | 147
O=C(C=CCCO)CNC(=O)CCl + hydrogen chloride, Cl → CC(=O)NCC(=O)C=CCCO + chlorine, ClCl: reverse of the chlorination of a saturated carbon | 106
CC(=O)NCC(C=CCCO)=NO + water, O → CC(=O)NCC(=O)C=CCCO + hydroxylamine, NO: reverse of the oxime formation | 38
CC(=O)NCC(O)(O)C=CCCO → CC(=O)NCC(=O)C=CCCO + water, O: reverse of the hydration of the carbonyl group | 19
CN=C(C=CCCO)CNC(C)=O + water, O → CC(=O)NCC(=O)C=CCCO + methylamine, CN: reverse of the imine formation with methylamine | -2
CC(=O)NCC(=O)CC(Cl)CCO → CC(=O)NCC(=O)C=CCCO + hydrogen chloride, Cl: reverse of the addition of hydrogen chloride to the C=C bond | 45
CC(=O)NCC(=O)C=CC(Cl)CO + hydrogen chloride, Cl → CC(=O)NCC(=O)C=CCCO + chlorine, ClCl: reverse of the chlorination of a saturated carbon | 117
CC(=O)NCC=O + CC=CCCO → CC(=O)NCC(=O)C=CCCO + methane, C: reverse of the exchange of groups with methane | -49
CN=C(C)c1nc(N)cc(CN)n1 + water, O → CC(=O)c1nc(N)cc(CN)n1 + methylamine, CN: reverse of the imine formation with methylamine | 6
NCc1cc(N)nc(C(=O)CCl)n1 + hydrogen chloride, Cl → CC(=O)c1nc(N)cc(CN)n1 + chlorine, ClCl: reverse of the chlorination of a saturated carbon | 102
CC(O)(C#N)c1nc(N)cc(CN)n1 → CC(=O)c1nc(N)cc(CN)n1 + hydrogen cyanide, C#N: reverse of the addition of hydrogen cyanide to the carbonyl group | 62
CC(O)(O)c1nc(N)cc(CN)n1 → CC(=O)c1nc(N)cc(CN)n1 + water, O: reverse of the hydration of the carbonyl group | 34
ethane, CC + NCc1cc(N)nc(C=O)n1 → CC(=O)c1nc(N)cc(CN)n1 + methane, C: reverse of the exchange of groups with methane | -39
CC(O)c1nc(N)cc(CN)n1 → CC(=O)c1nc(N)cc(CN)n1 + hydrogen, [H][H]: reverse of the hydrogenation of the C=O bond | 81
CC(=O)c1nc(N)c(Cl)c(CN)n1 + hydrogen chloride, Cl → CC(=O)c1nc(N)cc(CN)n1 + chlorine, ClCl: reverse of the chlorination of the aromatic ring | 120
NCc1cnc(C(F)(F)F)nc1Cl + hydrogen chloride, Cl → NCc1cnc(C(F)(F)F)nc1 + chlorine, ClCl: reverse of the chlorination of the aromatic ring | 128
Cc1ncc(CN)cn1 + fluoroform, FC(F)F → NCc1cnc(C(F)(F)F)nc1 + methane, C: reverse of the exchange of groups with methane | 3
NCc1cnc(C(F)(F)F)nc1[N+](=O)[O-] + water, O → NCc1cnc(C(F)(F)F)nc1 + nitric acid, O[N+](=O)[O-]: reverse of the nitration of the aromatic ring with nitric acid | 102
NC(Cl)c1cnc(C(F)(F)F)nc1 + hydrogen chloride, Cl → NCc1cnc(C(F)(F)F)nc1 + chlorine, ClCl: reverse of the chlorination of a saturated carbon | 137
methylamine, CN + Cc1cnc(C(F)(F)F)nc1 → NCc1cnc(C(F)(F)F)nc1 + methane, C: reverse of the exchange of groups with methane | -16
C=C1CCCC(C2CC2)O1 + water, O → OCC1CCCC(C2CC2)O1: reverse of the loss of water | -37
CCCC1CCCC(CO)O1 → OCC1CCCC(C2CC2)O1 + hydrogen, [H][H]: reverse of the opening of the three-membered ring with hydrogen | 152
O=CC1CCCC(C2CC2)O1 + hydrogen, [H][H] → OCC1CCCC(C2CC2)O1: reverse of the loss of hydrogen from the alcohol | -87
OCC1CCCC(C2(Cl)CC2)O1 + hydrogen chloride, Cl → OCC1CCCC(C2CC2)O1 + chlorine, ClCl: reverse of the chlorination of a saturated carbon | 122
CC1CCCC(C2CC2)O1 + methanol, CO → OCC1CCCC(C2CC2)O1 + methane, C: reverse of the exchange of groups with methane | -30
OCC1CCC(Cl)C(C2CC2)O1 + hydrogen chloride, Cl → OCC1CCCC(C2CC2)O1 + chlorine, ClCl: reverse of the chlorination of a saturated carbon | 128
CC(C)C1CCCC(CO)O1 → OCC1CCCC(C2CC2)O1 + hydrogen, [H][H]: reverse of the opening of the three-membered ring with hydrogen | 155
CN(C)CC(N)(Cl)N=O + hydrogen chloride, Cl → CN(C)CC(N)N=O + chlorine, ClCl: reverse of the chlorination of a saturated carbon | 132
CN(C)C(Cl)C(N)N=O + hydrogen chloride, Cl → CN(C)CC(N)N=O + chlorine, ClCl: reverse of the chlorination of a saturated carbon | 132
CC(N)N=O + trimethylamine, CN(C)C → CN(C)CC(N)N=O + methane, C: reverse of the exchange of groups with methane | -13
CCN(C)C + NCN=O → CN(C)CC(N)N=O + methane, C: reverse of the exchange of groups with methane | -25
OB(O)CC(O)c1ccccc1 + hydrogen chloride, Cl → OB(O)CC(Cl)c1ccccc1 + water, O: reverse of the exchange of chlorine for hydroxyl | -10
O=[N+]([O-])c1ccc(C(Cl)CB(O)O)cc1 + water, O → OB(O)CC(Cl)c1ccccc1 + nitric acid, O[N+](=O)[O-]: reverse of the nitration of the aromatic ring with nitric acid | 125
OB(O)C=Cc1ccccc1 + hydrogen chloride, Cl → OB(O)CC(Cl)c1ccccc1: reverse of the loss of hydrogen chloride | -48
O=[N+]([O-])c1ccccc1C(Cl)CB(O)O + water, O → OB(O)CC(Cl)c1ccccc1 + nitric acid, O[N+](=O)[O-]: reverse of the nitration of the aromatic ring with nitric acid | 109
OB(O)CC(Cl)c1ccccc1Cl + hydrogen chloride, Cl → OB(O)CC(Cl)c1ccccc1 + chlorine, ClCl: reverse of the chlorination of the aromatic ring | 120
CB(O)O + CC(Cl)c1ccccc1 → OB(O)CC(Cl)c1ccccc1 + methane, C: reverse of the exchange of groups with methane | -9
CCB(O)O + chloromethylbenzene, ClCc1ccccc1 → OB(O)CC(Cl)c1ccccc1 + methane, C: reverse of the exchange of groups with methane | -31
OB(O)C(Cl)C(Cl)c1ccccc1 + hydrogen chloride, Cl → OB(O)CC(Cl)c1ccccc1 + chlorine, ClCl: reverse of the chlorination of a saturated carbon | 117
C=Cc1cccc(C(=O)CC)c1 → C#Cc1cccc(C(=O)CC)c1 + hydrogen, [H][H]: reverse of the hydrogenation of the C#C bond to C=C | 172
C#Cc1cccc(C(=O)C(C)Cl)c1 + hydrogen chloride, Cl → C#Cc1cccc(C(=O)CC)c1 + chlorine, ClCl: reverse of the chlorination of a saturated carbon | 115
C#Cc1ccc([N+](=O)[O-])c(C(=O)CC)c1 + water, O → C#Cc1cccc(C(=O)CC)c1 + nitric acid, O[N+](=O)[O-]: reverse of the nitration of the aromatic ring with nitric acid | 101
C#Cc1cccc(C(CC)=NO)c1 + water, O → C#Cc1cccc(C(=O)CC)c1 + hydroxylamine, NO: reverse of the oxime formation | 40
C#Cc1cccc(C(O)(O)CC)c1 → C#Cc1cccc(C(=O)CC)c1 + water, O: reverse of the hydration of the carbonyl group | 14
C#Cc1cccc(C(O)(CC)OC)c1 → C#Cc1cccc(C(=O)CC)c1 + methanol, CO: reverse of the addition of methanol to the carbonyl group | 31
C#Cc1cccc(C(O)CC)c1 → C#Cc1cccc(C(=O)CC)c1 + hydrogen, [H][H]: reverse of the hydrogenation of the C=O bond | 53
C#Cc1cccc(C)c1 + propanal, CCC=O → C#Cc1cccc(C(=O)CC)c1 + methane, C: reverse of the exchange of groups with methane | -41